# Bonds broken and formed (computed, isolated molecules, 298.15 K, bond dissociation enthalpies in kJ/mol, ±2 kJ/mol)

C=CCC#CCS(C)=O + ClCl -> C=CC(Cl)C#CCS(C)=O + Cl; broken C-H in C=CCC#CCS(C)=O 329.0, Cl-Cl in ClCl 242.0; formed C-Cl in C=CC(Cl)C#CCS(C)=O 249.5, H-Cl in Cl 431.1; ΔH 571.0 - 680.6 = -109.6 kJ/mol